## Heats of reaction, calculated (gas phase, 298.15 K, from a machine-learned potential, ±0.7 kcal/mol)

| reaction | type | ΔH (kcal/mol) |
| --- | --- | --- |
| CC(=O)OC(N)C(=O)O + CCN ⇌ CCNC(=O)C(N)OC(C)=O + O | reverse of the hydrolysis of the C(=O)-N bond | -10.9 |